Proton affinities of COC1CCCC1 (methoxycyclopentane) (calculated, gas phase, 298.15 K, ±0.019 eV)

| ion formed | atom | proton affinity (eV) |
| --- | --- | --- |
| C[OH+]C1CCCC1 | O | 8.636 |